Calculated conformers (gas phase, atoms numbered as in the SMILES, hydrogens last, from a machine-learned potential, ±0.4 kJ/mol):

C=CC[C@H](C)OC(=O)Cc1ccc(OC)cc1

{"conformer": "1", "shape": "C1-C2-C3-C4 -119°; C2-C3-C4-C5 61°; C3-C4-O6-C7 -77°; C4-O6-C7-O8 -10°; O6-C7-C9-C10 -74°", "relative_energy_kj_per_mol": 0.0}
{"conformer": "2", "shape": "C1-C2-C3-C4 121°; C2-C3-C4-C5 -178°; C3-C4-O6-C7 -149°; C4-O6-C7-O8 -5°; O6-C7-C9-C10 -70°", "relative_energy_kj_per_mol": 0.6}
{"conformer": "3", "shape": "C1-C2-C3-C4 1°; C2-C3-C4-C5 -172°; C3-C4-O6-C7 -151°; C4-O6-C7-O8 -3°; O6-C7-C9-C10 -82°", "relative_energy_kj_per_mol": 2.8}
{"conformer": "4", "shape": "C1-C2-C3-C4 2°; C2-C3-C4-C5 -172°; C3-C4-O6-C7 -149°; C4-O6-C7-O8 -4°; O6-C7-C9-C10 -77°", "relative_energy_kj_per_mol": 2.8}
{"conformer": "5", "shape": "C1-C2-C3-C4 -121°; C2-C3-C4-C5 58°; C3-C4-O6-C7 -154°; C4-O6-C7-O8 -4°; O6-C7-C9-C10 -83°", "relative_energy_kj_per_mol": 4.6}

C=CCCC(=O)O[C@H](C)C[C@@H]1CO1

{"conformer": "1", "shape": "C1-C2-C3-C4 -122°; C2-C3-C4-C5 -71°; C3-C4-C5-O6 -20°; C4-C5-O7-C8 179°; C5-O7-C8-C9 -146°", "relative_energy_kj_per_mol": 0.0}
{"conformer": "2", "shape": "C1-C2-C3-C4 2°; C2-C3-C4-C5 64°; C3-C4-C5-O6 -138°; C4-C5-O7-C8 -179°; C5-O7-C8-C9 -84°", "relative_energy_kj_per_mol": 2.1}
{"conformer": "3", "shape": "C1-C2-C3-C4 -118°; C2-C3-C4-C5 -178°; C3-C4-C5-O6 0°; C4-C5-O7-C8 179°; C5-O7-C8-C9 -82°", "relative_energy_kj_per_mol": 3.6}
{"conformer": "4", "shape": "C1-C2-C3-C4 0°; C2-C3-C4-C5 -179°; C3-C4-C5-O6 10°; C4-C5-O7-C8 -179°; C5-O7-C8-C9 -81°", "relative_energy_kj_per_mol": 4.0}
{"conformer": "5", "shape": "C1-C2-C3-C4 116°; C2-C3-C4-C5 67°; C3-C4-C5-O6 19°; C4-C5-O7-C8 -178°; C5-O7-C8-C9 -80°", "relative_energy_kj_per_mol": 4.5}

C=CCCC(=O)O[C@H](C)CCC

{"conformer": "1", "shape": "C1-C2-C3-C4 -2°; C2-C3-C4-C5 -70°; C3-C4-C5-O6 -39°; C4-C5-O7-C8 178°; C5-O7-C8-C9 -83°", "relative_energy_kj_per_mol": 0.0}
{"conformer": "2", "shape": "C1-C2-C3-C4 2°; C2-C3-C4-C5 65°; C3-C4-C5-O6 -140°; C4-C5-O7-C8 180°; C5-O7-C8-C9 -86°", "relative_energy_kj_per_mol": 0.1}
{"conformer": "3", "shape": "C1-C2-C3-C4 -110°; C2-C3-C4-C5 71°; C3-C4-C5-O6 33°; C4-C5-O7-C8 -179°; C5-O7-C8-C9 -86°", "relative_energy_kj_per_mol": 1.4}
{"conformer": "4", "shape": "C1-C2-C3-C4 -111°; C2-C3-C4-C5 69°; C3-C4-C5-O6 42°; C4-C5-O7-C8 -177°; C5-O7-C8-C9 -154°", "relative_energy_kj_per_mol": 2.8}
{"conformer": "5", "shape": "C1-C2-C3-C4 -112°; C2-C3-C4-C5 65°; C3-C4-C5-O6 54°; C4-C5-O7-C8 178°; C5-O7-C8-C9 -80°", "relative_energy_kj_per_mol": 3.7}

C=CCCC(=O)O[C@H](C)CCC(C)=O

{"conformer": "1", "shape": "C1-C2-C3-C4 -132°; C2-C3-C4-C5 60°; C3-C4-C5-O6 -121°; C4-C5-O7-C8 178°; C5-O7-C8-C9 -84°", "relative_energy_kj_per_mol": 0.0}
{"conformer": "2", "shape": "C1-C2-C3-C4 -119°; C2-C3-C4-C5 -179°; C3-C4-C5-O6 -2°; C4-C5-O7-C8 178°; C5-O7-C8-C9 -136°", "relative_energy_kj_per_mol": 4.5}
{"conformer": "3", "shape": "C1-C2-C3-C4 0°; C2-C3-C4-C5 179°; C3-C4-C5-O6 -2°; C4-C5-O7-C8 178°; C5-O7-C8-C9 -136°", "relative_energy_kj_per_mol": 4.7}
{"conformer": "4", "shape": "C1-C2-C3-C4 -116°; C2-C3-C4-C5 59°; C3-C4-C5-O6 -129°; C4-C5-O7-C8 -178°; C5-O7-C8-C9 -84°", "relative_energy_kj_per_mol": 7.1}
{"conformer": "5", "shape": "C1-C2-C3-C4 118°; C2-C3-C4-C5 178°; C3-C4-C5-O6 0°; C4-C5-O7-C8 -178°; C5-O7-C8-C9 -156°", "relative_energy_kj_per_mol": 7.7}